# Calculated reaction enthalpies from bond strengths (isolated molecules, 298.15 K, bond dissociation enthalpies in kcal/mol, ±0.5 kcal/mol)

CC(=O)CC(=O)O + CCl (chloromethane) → COC(=O)CC(C)=O + Cl (hydrogen chloride)
Broken: O-H in CC(=O)CC(=O)O 110.7, C-Cl in CCl (chloromethane) 83.6
Formed: O-C in COC(=O)CC(C)=O 88.6, H-Cl in Cl (hydrogen chloride) 103.0
ΔH = 194.3 - 191.6 = 2.7 kcal/mol

CC(=CCN)CO + CCl (chloromethane) → C (methane) + NCC=C(CO)CCl
Broken: H-C in CC(=CCN)CO 87.1, C-Cl in CCl (chloromethane) 83.6
Formed: H-C in C (methane) 104.7, C-Cl in NCC=C(CO)CCl 69.4
ΔH = 170.7 - 174.1 = -3.4 kcal/mol

C=CC(N)C(=O)OCCC + S (hydrogen sulfide) → C=CC(N)S + CCCOC=O
Broken: C-C in C=CC(N)C(=O)OCCC 70.7, S-H in S (hydrogen sulfide) 90.9
Formed: C-S in C=CC(N)S 53.8, C-H in CCCOC=O 98.8
ΔH = 161.6 - 152.6 = 9.0 kcal/mol